## Geometry of CCO[C@H]1[C@H](C)SC[C@@H]1[N+](=O)[O-], C7H13NO3S, calculated (isolated molecules, Å, at the energy minimum)

25
CCO[C@H]1[C@H](C)SC[C@@H]1[N+](=O)[O-] C7H13NO3S
S 2.0529 -0.1352 2.2537
C 0.0527 1.7839 2.1192
C 2.3957 -1.0553 0.7177
H -0.7634 1.0370 -1.8491
H 0.4814 -2.0717 0.4647
H -3.0956 0.5981 -2.6565
H -0.9613 2.0263 1.8023
C -1.3596 0.2024 -1.4688
C 0.3612 0.3437 1.7618
C 1.0408 -1.2345 0.0564
H 0.1235 1.9432 3.1937
H -3.1071 1.3858 -1.0718
H 2.8643 -2.0067 0.9537
C -2.8357 0.4777 -1.6060
H -1.0872 -0.6922 -2.0338
C 0.2750 0.0712 0.2659
H 3.0488 -0.4747 0.0707
O -1.0808 0.0159 -0.0820
H -0.3462 -0.3219 2.2578
O 1.7555 -0.6892 -2.0910
N 1.2242 -1.5451 -1.3986
H 0.7905 0.8644 -0.2898
H 0.7537 2.4567 1.6267
O 0.8302 -2.6298 -1.7972
H -3.4135 -0.3500 -1.1999

Rotational constants (GHz): 0.963, 0.714, 0.454